## Torsional profiles of C[C@@H](Br)CN, computed (isolated molecules, the rest relaxed at each angle, atoms numbered as in the SMILES, hydrogens last, machine-learned potential, ±0.004 eV)

| C1-C2-C4-N5 angle (degrees) | relative energy (eV) |
| --- | --- |
| -150 | 0.223 |
| -120 | 0.330 |
| -90 | 0.161 |
| -60 | 0.000 |
| -30 | 0.098 |
| 0 | 0.262 |
| 30 | 0.155 |
| 60 | 0.020 |
| 90 | 0.105 |
| 120 | 0.225 |
| 150 | 0.147 |
| 180 | 0.098 |